## Reaction thermochemistry, calculated (isolated molecules, 298.15 K, ±0.03 eV)

reaction: type | heat of reaction (eV)
N#CCCOCCl + methane (C) -> hydrogen cyanide (C#N) + CCCOCCl: exchange of groups with methane | 0.353
N#CCCOCc1ccc(C(F)(F)F)cc1 + methane (C) -> Cc1ccc(COCCC#N)cc1 + fluoroform (FC(F)F): exchange of groups with methane | 0.228
N#CCOCC#N + methane (C) -> hydrogen cyanide (C#N) + CCOCC#N: exchange of groups with methane | 0.134
N#CCOCC(F)(F)F + chlorine (ClCl) -> N#CCOC(Cl)C(F)(F)F + hydrogen chloride (Cl): chlorination of a saturated carbon | -1.206